**Geometry, calculated (gas phase, Å, at the energy minimum)**

CC[C@@H]1CC[C@@H](N(C)C)C1, C9H19N

Rotational constants (GHz): 2.528, 0.725, 0.594

29
CC[C@@H]1CC[C@@H](N(C)C)C1
H 1.9977 -1.3791 -0.2148
C -0.4310 0.0542 -0.5427
H -2.5469 -1.0092 1.8779
H 0.2412 -0.3811 -4.5811
H 1.3965 1.2321 1.2591
H 2.0992 -0.4233 -2.9125
C 1.3134 0.1480 1.1438
C 1.9413 -0.2870 -0.1733
C 0.9477 0.2168 -1.2212
H 0.8274 -1.5349 -2.4419
H -3.1032 0.6316 2.2707
H -0.2653 -1.3000 1.1469
N -1.0679 0.5188 1.8252
H 1.7638 -0.3257 2.0146
C -2.4333 0.0593 1.6310
H 1.1343 1.2855 -1.3686
H 2.9479 0.1020 -0.3245
H -2.7388 0.2049 0.5976
H 0.3973 1.1850 -3.7877
H -1.0312 0.9584 -0.6441
H -1.4326 0.8668 3.8454
C -0.7059 0.3481 3.2221
H -0.9916 -0.7654 -0.9965
H 0.2745 0.7755 3.4156
H -0.8954 0.0860 -3.3192
C 0.1495 0.1351 -3.6263
C -0.1599 -0.2160 0.9534
H -0.6907 -0.7128 3.5217
C 1.0620 -0.4738 -2.5708

CC[C@@H]1CC[C@H](N(C)C)C1, C9H19N

Rotational constants (GHz): 3.205, 0.651, 0.567

29
CC[C@@H]1CC[C@H](N(C)C)C1
H 4.0789 1.3327 2.2355
H -1.5266 -0.7035 0.5926
C -2.6023 -1.2868 -1.7211
H 2.9295 0.2146 2.9662
H -1.9240 -2.0831 -2.0179
H -2.2644 1.9100 -0.8844
C 3.2953 0.6087 2.0172
H -0.7125 1.5776 0.7676
N -1.8574 -0.0839 -1.3883
H -0.1639 -2.3892 -0.3054
H -3.2723 -1.0799 -2.5538
H 3.7476 -0.2167 1.4680
H -3.4775 1.1240 -1.8934
H 2.5407 1.6248 0.2731
C -0.1406 0.8729 0.1648
H -3.2068 -1.6450 -0.8716
C -2.7940 0.9769 -1.0589
H 1.9233 -1.7157 0.5972
H 0.6499 -0.1252 1.8809
H 0.2392 -1.4252 -1.7186
C 2.1590 1.2387 1.2230
C 1.4306 -0.9205 0.0404
C -0.9480 -0.3441 -0.2795
H 1.7619 2.0967 1.7708
H 2.1389 -0.5692 -0.7139
C 1.0304 0.2644 0.9291
H -3.3907 0.7409 -0.1624
C 0.1263 -1.3927 -0.6350
H 0.2293 1.3978 -0.7223

CC(=O)N[C@@H]1CC[C@H]([C@@H](O)c2nnno2)CCN[C@H]1S, C11H19N5O3S

Rotational constants (GHz): 0.482, 0.174, 0.154

39
CC(=O)N[C@@H]1CC[C@H]([C@@H](O)c2nnno2)CCN[C@H]1S
H -2.8428 0.1640 1.9524
H 0.4895 -2.8724 0.3412
H -2.1187 4.6268 1.4843
H -0.0079 -2.7406 -1.3352
C 1.0016 -0.9947 -0.6116
C -1.3484 -1.8529 0.0811
C 2.4185 -1.4783 -0.9474
S -3.6794 0.4201 0.9385
O 3.3365 -0.4102 -1.0564
C 0.0632 -2.1857 -0.3955
C -1.1467 1.0977 -0.0819
H -0.1386 -0.6263 -2.3940
N -2.0973 -1.0101 -0.8549
H -0.6976 1.6864 -2.0933
H 2.4212 -1.9835 -1.9130
H -0.6406 0.5911 0.7428
H 3.2581 0.1393 -0.2703
H -2.4459 2.6962 0.4235
C 2.9208 -2.4715 0.0545
H -1.0351 4.3459 2.8645
N 3.5844 -3.2645 1.9598
H 0.5918 1.9186 -0.9256
N 3.5871 -4.1717 1.1076
H -1.8862 -2.7915 0.2161
N -1.4766 2.4306 0.3915
O 0.4992 2.6377 1.4657
H 1.3819 0.2519 -2.3253
C -2.4165 0.3219 -0.4257
H -2.9416 -1.4755 -1.1487
N 3.1743 -3.7287 -0.1337
C -1.0991 4.3903 1.7800
C -0.6110 3.0808 1.2161
H -0.4354 5.1818 1.4398
O 3.1333 -2.0765 1.2999
H 1.0945 -0.4335 0.3270
C 0.5187 -0.0614 -1.7374
H -2.9317 0.8223 -1.2489
C -0.1730 1.2160 -1.2582
H -1.3044 -1.3897 1.0708

CC(=O)CNC(=O)NCF, C5H9FN2O2

Rotational constants (GHz): 3.586, 0.512, 0.481

19
CC(=O)CNC(=O)NCF
N 1.5047 -1.0116 1.6918
H -3.6708 1.3868 -1.9938
F 2.8022 0.3757 3.0217
H -0.8207 -0.5880 0.8248
N -0.1015 -0.4291 0.1368
H -2.0650 1.8770 -2.6045
H -0.0555 1.2375 -1.1358
H 0.7389 -1.2385 2.3009
O 2.0791 0.0447 -0.2515
C 1.2170 -0.4100 0.4751
C -2.6641 1.0523 -2.2216
C 2.7671 -0.8075 2.2850
H -0.2801 -0.2913 -1.9527
O -2.6756 0.1350 -0.0193
C -2.0337 0.4565 -0.9957
H -2.7072 0.2903 -3.0008
H 2.9885 -1.6111 2.9814
C -0.5359 0.2592 -1.0438
H 3.5127 -0.7278 1.5020

C=C[C@@H](S/C=C\Oc1ccccc1)C(=C)C, C14H16OS

Rotational constants (GHz): 0.848, 0.263, 0.252

32
C=C[C@@H](S/C=C\Oc1ccccc1)C(=C)C
C 4.1029 1.7095 0.8923
C -1.8098 -0.4189 -0.5073
C -1.3200 1.3434 1.1702
H -1.2675 -0.5312 -3.2520
H -3.1237 0.2701 1.1181
H -2.0766 -2.0250 -2.8180
H 2.7933 -0.3523 -1.4751
C 2.0695 -0.1440 0.5223
C 0.5571 -1.7625 1.2899
O 1.0680 -1.0437 0.2485
S -1.8692 -2.1921 -0.0037
C 2.9302 0.1523 -0.5296
C -3.8856 0.3544 -1.6574
H -4.5089 0.4276 -2.5378
C -2.2304 -0.9556 -2.9618
H -1.5953 1.9424 2.0265
C 3.2322 1.4094 1.9312
C 2.2041 0.4864 1.7538
H -0.7893 -0.2109 -0.8273
H -2.9345 -0.8086 -3.7776
H 4.6135 1.3102 -1.1563
C -0.6592 -2.3105 1.2526
C -2.7261 -0.3047 -1.7035
H 1.5060 0.2824 2.5526
C 3.9433 1.0809 -0.3402
H 4.8948 2.4295 1.0374
H -0.3422 1.5108 0.7368
C -2.1557 0.4390 0.6611
H 1.2176 -1.9053 2.1348
H -4.2347 0.8429 -0.7603
H 3.3388 1.9024 2.8873
H -0.9423 -2.9283 2.0926

Brc1ncc2ncncc2n1, C6H3BrN4

Rotational constants (GHz): 2.862, 0.412, 0.360

14
Brc1ncc2ncncc2n1
N -2.3685 -0.6245 0.5055
C 0.0080 -0.1061 -0.7212
H -1.5012 -0.1087 2.3048
H 1.4212 0.0761 -2.3597
C 1.2718 0.1864 -1.2928
Br 3.5266 1.3049 1.7688
C -0.0968 0.0644 0.6610
C -2.1467 -0.7555 -0.8337
N 0.9468 0.4858 1.4249
N 2.2814 0.5943 -0.5641
H -2.9965 -1.0878 -1.4131
N -1.0334 -0.5242 -1.4852
C -1.3591 -0.2227 1.2371
C 2.0464 0.7176 0.7677